**Reaction thermochemistry, computed (isolated molecules, 298.15 K, ±1 kcal/mol)**

| reaction | type | ΔH (kcal/mol) |
| --- | --- | --- |
| COC(C)=O + c1ccc(Cc2ccccc2)cc1 ⇌ COC(=O)C(c1ccccc1)c1ccccc1 + C | reverse of the exchange of groups with methane | -0.9 |
| COC(=O)C(c1ccccc1)c1ccccc1[N+](=O)[O-] + O ⇌ COC(=O)C(c1ccccc1)c1ccccc1 + O[N+](=O)[O-] | reverse of the nitration of the aromatic ring with nitric acid | 29.6 |
| O=C(OCCl)C(c1ccccc1)c1ccccc1 + Cl ⇌ COC(=O)C(c1ccccc1)c1ccccc1 + ClCl | reverse of the chlorination of a saturated carbon | 28.6 |
| CO + O=C(O)C(c1ccccc1)c1ccccc1 ⇌ COC(=O)C(c1ccccc1)c1ccccc1 + O | reverse of the hydrolysis of the C(=O)-O bond | -5.3 |
| COC(=O)C(c1ccccc1)c1cccc(Cl)c1 + Cl ⇌ COC(=O)C(c1ccccc1)c1ccccc1 + ClCl | reverse of the chlorination of the aromatic ring | 29.6 |
| COC(=O)C(c1ccccc1)c1ccc(Cl)cc1 + Cl ⇌ COC(=O)C(c1ccccc1)c1ccccc1 + ClCl | reverse of the chlorination of the aromatic ring | 29.6 |
| COC(=O)C(c1ccccc1)c1cccc([N+](=O)[O-])c1 + O ⇌ COC(=O)C(c1ccccc1)c1ccccc1 + O[N+](=O)[O-] | reverse of the nitration of the aromatic ring with nitric acid | 31.1 |
| COC(=O)C(Cl)(c1ccccc1)c1ccccc1 + Cl ⇌ COC(=O)C(c1ccccc1)c1ccccc1 + ClCl | reverse of the chlorination of a saturated carbon | 24.1 |